# Geometry (calculated, isolated molecules, Å, at the energy minimum)

20
C9H10O
C -1.3649 0.4279 0.6392
O 2.1791 -2.8993 2.1229
H -2.7163 1.2404 -2.3492
H -3.5497 0.9724 -0.8170
H -2.7255 2.4971 -1.1177
C 0.9728 -0.1580 0.4328
C -1.4079 0.8554 -0.6883
C 2.2200 -0.7556 1.0317
H 1.8614 -2.7531 0.1439
H 1.8267 0.2031 -1.5010
H 3.0795 -0.5275 0.3973
C 2.0838 -2.2570 1.1064
C -2.6702 1.4196 -1.2766
H -0.1851 -0.4080 2.2221
H -0.2522 1.0834 -2.4792
H -2.2601 0.4845 1.2451
H 2.4125 -0.3777 2.0342
C -0.2424 0.7631 -1.4454
C 0.9327 0.2633 -0.8935
C -0.1944 -0.0739 1.1922

Structure: Cc1ccc(CC=O)cc1

27
C11H13NO2
H -1.2615 1.3857 0.7449
C -1.5490 -1.5413 3.3364
C 0.3927 1.5465 -0.5874
C 2.7075 1.5864 -1.5880
H 1.5135 -0.1563 -1.1543
H -0.4166 0.1018 2.5258
C -1.0178 -0.7687 2.3065
O -0.7387 -0.4513 -0.0802
C -1.9879 -2.2880 0.6940
C -2.5045 -3.0522 1.7303
H 3.3766 3.4929 -1.8872
H 0.4475 2.6219 -0.5067
N 2.5271 2.9660 -2.0313
C 1.3653 0.8697 -1.5098
H -2.6979 -3.2764 3.8593
C -0.5568 0.8992 0.0832
O 1.2335 1.0798 -3.9110
H -3.0807 -3.9376 1.5021
C -2.2917 -2.6804 3.0555
H 3.3722 1.0065 -2.2357
C -1.2504 -1.1468 0.9898
H -0.2742 0.2534 -2.8669
H -2.1480 -2.5551 -0.3404
C 0.7250 0.7226 -2.8752
H 2.3379 2.9709 -3.0251
H 3.1460 1.6016 -0.5903
H -1.3692 -1.2508 4.3616

Structure: NC[C@H](C=O)/C=C\Oc1ccccc1

29
C12H13ClO3
C 2.0214 -1.6026 1.0572
O -1.5954 -1.6591 0.3727
H 0.7948 -4.4709 3.3228
C -1.4365 1.1751 -1.3846
H -0.4710 4.4283 -3.5129
H 3.9875 -2.0685 1.8037
C -1.0807 4.6181 -2.6253
O -1.9053 0.1116 -1.7602
C 0.6629 -1.9161 1.0881
C -0.2809 0.3447 0.6452
C 1.1295 -3.6660 2.6856
O -1.0260 3.5248 -1.7336
H -0.6917 5.4830 -2.0977
C -0.7814 1.3585 -0.0786
C -1.5396 2.3605 -2.3214
C 2.9348 -2.3073 1.8287
H -0.9913 2.0983 -3.2347
H 0.1785 0.5795 1.5985
C 2.4755 -3.3369 2.6403
H -2.1088 4.8169 -2.9393
H 0.0250 -1.1862 -0.8011
C 0.2250 -2.9517 1.9055
H -0.6905 2.3741 0.2758
Cl 3.6059 -4.2232 3.6092
H 2.3750 -0.8004 0.4211
H -2.5943 2.4790 -2.5943
C -0.2969 -1.1170 0.2438
H -2.1001 -1.2486 -0.3407
H -0.8253 -3.1978 1.9265

Structure: COCC(=O)/C=C\[C@H](O)c1ccc(Cl)cc1

26
C12H11N3
C -1.8698 -3.2137 -1.1659
H 2.5730 -0.4993 -0.8849
C 0.4572 -0.5547 -0.4031
N 0.1185 4.3817 2.3844
H -2.9352 -4.9224 -1.7745
C 0.1831 3.1952 1.6621
C -1.9898 -4.4010 -1.7632
C -0.6109 -2.4553 -1.1121
H -2.7094 -2.7378 -0.6788
H -1.6390 2.3995 2.4748
C -0.8004 2.2136 1.8161
C 1.2615 2.9352 0.8131
C -0.7067 1.0105 1.1392
H -0.8061 4.6525 2.6724
C 1.5878 -2.2671 -1.5967
C 1.3531 1.7248 0.1447
C 1.6419 -1.0389 -0.9591
N -0.6685 -1.2793 -0.4800
H 2.4753 -2.6942 -2.0469
C 0.3752 0.7394 0.2967
H -1.4729 0.2583 1.2552
H 0.6298 5.1505 1.9860
H -1.1391 -4.8599 -2.2456
N 0.4741 -2.9892 -1.6891
H 2.1898 1.5641 -0.5208
H 2.0274 3.6874 0.6760

Structure: C=Cc1nccc(-c2ccc(N)cc2)n1

19
C6H9ClO2S
C -0.8394 -0.6783 -0.7256
H -2.1422 -0.6107 3.5639
H 3.5680 0.6819 -1.3091
C -1.6424 -0.7654 1.4991
H 0.0595 -0.0442 -2.5540
C 1.5710 -0.0379 -1.0704
H -0.4670 -0.1312 3.1628
C -1.5067 -0.1104 2.8458
H 2.3685 1.9211 -0.8801
C 0.1285 0.1872 -1.4875
O -0.8519 -0.1735 0.6186
Cl -2.0014 1.6019 2.7753
H -0.1284 1.2419 -1.3796
S -2.6121 -2.0435 1.2288
H -1.8497 -0.6221 -1.1279
O 1.9027 -1.0259 -0.4563
C 2.5526 1.0264 -1.4765
H 2.4115 1.3010 -2.5218
H -0.5210 -1.7183 -0.7053

Structure: CC(=O)CCOC(=S)CCl

46
C19H23NO3
C -0.6268 2.6801 1.0200
C -0.4867 -1.4612 -1.0802
H 0.4011 1.0092 -0.9435
C 1.4372 1.6943 3.0758
C 3.2670 0.0923 1.7506
H -4.0963 -2.3120 -2.2088
C 2.2343 0.8163 3.7966
H -3.2780 0.7240 0.9491
C 2.5166 0.9197 -0.5042
H 0.7163 2.3255 3.5729
C -1.2901 3.5889 0.0152
H 0.1075 -3.0947 -4.0116
C 2.4600 0.9484 1.0014
C -0.6836 -2.2170 -2.2393
H 3.3739 0.3141 -0.8029
C -2.8840 -1.3224 -0.7503
C -1.9918 -2.5157 -2.6314
C 1.2437 0.3441 -1.1384
H 2.1360 0.7612 4.8712
H 1.1671 3.1615 0.2013
O -4.0028 -0.9346 -0.0898
H 1.6351 -1.7764 -0.9320
C 0.4715 -2.7442 -3.0421
C 0.8861 -1.0493 -0.6179
C 1.5535 1.7619 1.6908
H -2.1512 -3.1023 -3.5278
C -3.0859 -2.0788 -1.9057
N 0.7409 2.6752 0.9705
C 3.1607 0.0196 3.1338
C -3.8165 -0.2082 1.1162
H 1.2131 -1.9687 -3.2302
H -1.4136 -0.4249 0.5472
C -1.5881 -1.0154 -0.3431
H -3.2691 -0.8032 1.8489
H 2.6964 1.9207 -0.9080
O -1.2664 1.9865 1.7886
H -1.6122 2.9829 -0.8321
H 1.3676 0.3115 -2.2233
H 0.8953 -1.0318 0.4733
H -0.6302 4.3752 -0.3456
H 3.7902 -0.6616 3.6881
H 0.5311 -4.3922 -2.0178
H 3.9726 -0.5431 1.2311
O 1.1836 -3.7867 -2.3762
H -4.8130 0.0019 1.4902
H -2.1720 4.0295 0.4697

Structure: COc1ccc(CO)c(CCCc2ccccc2NC(C)=O)c1